# Enthalpies of isomers (computed, isolated molecules, 298.15 K)

## C10H10S2 (±2 kJ/mol)

isomer: relative enthalpy (kJ/mol)
C#CCSSCc1ccccc1: 187.6
S[C@@H]1C=C[C@H](c2cccs2)C=C1: 129.1
CSc1cccc2sc(C)cc12: 0.0

## C11H9N5O (±3 kJ/mol)

CN(c1ccc2cccnc2c1)c1nnno1: 198.1
N#Cc1ccccc1Oc1ccnc(NN)n1: 97.6
O=C(Cc1ccnc2cn[nH]c12)c1ncc[nH]1: 23.6
c1ccc2c(c1)ncn2COc1ncncn1: 0.0

## C5H4F3NO2 (±0.9 kJ/mol)

N#C[C@H](O)/C=C\OC(F)(F)F: 4.5
N#C[C@H](O)/C=C/OC(F)(F)F: 0.0

## C5H5F3O2 (±0.8 kJ/mol)

CC(=O)/C=C\OC(F)(F)F: 6.5
CC(=O)/C=C/OC(F)(F)F: 0.0

## C10H13NO2S (±1 kJ/mol)

CS(=O)(=O)c1cccc(/C=C\CN)c1: 6.9
CS(=O)(=O)c1cccc(/C=C/CN)c1: 0.0

## C14H15N3O4S3 (±1.4 kJ/mol)

COC(=O)[C@H]1CS[C@@]2(C#N)CCS[C@]2(O)[C@@H]1C(=O)Cc1csnn1: 23.9
COC(=O)[C@H]1CS[C@@]2(C#N)CCS[C@]2(O)[C@H]1C(=O)Cc1csnn1: 11.3
COC(=O)[C@H]1CS[C@]2(C#N)CCS[C@@]2(O)[C@@H]1C(=O)Cc1csnn1: 2.3
COC(=O)[C@H]1CS[C@]2(C#N)CCS[C@]2(O)[C@@H]1C(=O)Cc1csnn1: 0.0

## C10H21BrN2OSSi (±1.1 kJ/mol)

CCO[C@H](NN)[Si](C)(C)[C@H]1C[C@@H]2[C@H](Br)[C@@H]2S1: 9.1
CCO[C@H](NN)[Si](C)(C)[C@H]1C[C@H]2[C@H](Br)[C@H]2S1: 5.7
CCO[C@H](NN)[Si](C)(C)[C@@H]1C[C@H]2[C@H](Br)[C@H]2S1: 0.0

## C12H16N2O2 (±3 kJ/mol)

COC(=O)[C@H]1Cc2ccnnc2[C@@H]1C(C)C: 149.7
O=C(Nc1ccccc1)N[C@H]1CCCCO1: 28.8
CC(C)(C)c1ncc2c(n1)C[C@H](C(=O)O)C2: 0.0